# Computed vibrations (gas phase, harmonic)

## C1C[C@@H]2CCS[C@@H]3CCC[C@@H]3[C@H]2C1, C12H20S

Frequencies (harmonic, cm-1): 51, 87, 131, 148, 203, 242, 266, 269, 290, 336, 354, 424, 431, 491, 541, 574, 629, 645, 686, 728, 787, 841, 858, 870, 889, 908, 928, 933, 941, 956, 970, 981, 1006, 1027, 1044, 1050, 1079, 1090, 1116, 1124, 1128, 1154, 1170, 1190, 1214, 1226, 1239, 1245, 1263, 1272, 1288, 1297, 1309, 1320, 1323, 1329, 1330, 1344, 1348, 1350, 1354, 1358, 1370, 1395, 1408, 1460, 1483, 1489, 1493, 1494, 1496, 1511, 1514, 2985, 3001, 3009, 3012, 3023, 3027, 3028, 3037, 3039, 3042, 3046, 3052, 3058, 3088, 3092, 3093, 3099, 3101, 3104, 3111
Zero-point energy: 790.3 kJ/mol
Entropy at 298.15 K (vibrations below 60 cm^-1 counted as 60): 443.3 J/(mol K)
Rotational constants (GHz): 1.020, 0.628, 0.424

## C1C[C@@H]2CCSC[C@@H]2C[C@@H]2OCO[C@@H]2C1, C12H20O2S

Frequencies (harmonic, cm-1): 67, 86, 112, 122, 168, 205, 221, 241, 268, 292, 303, 346, 359, 415, 418, 459, 477, 503, 557, 626, 685, 705, 725, 740, 755, 786, 841, 861, 904, 918, 918, 949, 962, 1001, 1020, 1027, 1040, 1042, 1059, 1073, 1096, 1114, 1120, 1129, 1135, 1158, 1174, 1193, 1211, 1225, 1230, 1244, 1249, 1274, 1279, 1292, 1304, 1316, 1319, 1327, 1349, 1356, 1367, 1382, 1385, 1391, 1404, 1411, 1419, 1423, 1441, 1465, 1473, 1481, 1490, 1494, 1498, 1521, 1552, 2958, 2978, 2983, 3009, 3017, 3020, 3023, 3031, 3033, 3036, 3040, 3060, 3066, 3069, 3074, 3088, 3091, 3106, 3110, 3123
Zero-point energy: 818.6 kJ/mol
Entropy at 298.15 K (vibrations below 60 cm^-1 counted as 60): 473.4 J/(mol K)
Rotational constants (GHz): 0.983, 0.355, 0.287